Isomers of C12H11NO5, calculated (isolated molecules, 298.15 K, from a machine-learned potential, ±1.2 kJ/mol)

isomer: enthalpy above the lowest of these (kJ/mol)
- O=C(/C=C/c1ccc([N+](=O)[O-])cc1)OC[C@@H]1CO1: 0.0
- O=C(/C=C\c1ccc([N+](=O)[O-])cc1)OC[C@@H]1CO1: 16.2